Computed forces (±0.009 eV/Å), one bond to hydrogen stretched or pressed. Atoms in the order of the SMILES, hydrogens last

molecule	bond	relaxed length (Å)	length (Å)	force on H, away from its neighbour (eV/Å)	energy above the relaxed shape (eV)
CC(C)CC(=O)C[C@H](O)CC#N	C1–H13	1.090	1.003	3.712	0.148
C#CCC[C@](N)(C#N)[Si](C)(C)C	C4–H17	1.091	1.309	-3.946	0.529